## Conformers, computed (gas phase, atoms numbered as in the SMILES, hydrogens last, ±0.004 eV)

### O=C(NC1CCCCC1)c1cnsc1

{"conformer": "1", "shape": "O1-C2-N3-C4 -5°; C2-N3-C4-C5 158°; O1-C2-C10-C11 -171°; N3 on C4 equatorial", "relative_energy_ev": 0.000}
{"conformer": "2", "shape": "O1-C2-N3-C4 -3°; C2-N3-C4-C5 161°; O1-C2-C10-C11 -174°; N3 on C4 axial", "relative_energy_ev": 0.038}
{"conformer": "3", "shape": "O1-C2-N3-C4 -1°; C2-N3-C4-C5 63°; O1-C2-C10-C11 -171°; N3 on C4 equatorial", "relative_energy_ev": 0.078}
{"conformer": "4", "shape": "O1-C2-N3-C4 -148°; C2-N3-C4-C5 -166°; O1-C2-C10-C11 -139°; N3 on C4 equatorial", "relative_energy_ev": 0.179}
{"conformer": "5", "shape": "O1-C2-N3-C4 149°; C2-N3-C4-C5 168°; O1-C2-C10-C11 138°; N3 on C4 axial", "relative_energy_ev": 0.231}

### O=C(NC1CCCCC1)c1nc[nH]n1

{"conformer": "1", "shape": "O1-C2-N3-C4 -3°; C2-N3-C4-C5 155°; O1-C2-C10-N11 177°; N3 on C4 equatorial", "relative_energy_ev": 0.000}
{"conformer": "2", "shape": "O1-C2-N3-C4 -5°; C2-N3-C4-C5 157°; O1-C2-C10-N11 -4°; N3 on C4 equatorial", "relative_energy_ev": 0.057}
{"conformer": "3", "shape": "O1-C2-N3-C4 0°; C2-N3-C4-C5 -63°; O1-C2-C10-N11 180°; N3 on C4 equatorial", "relative_energy_ev": 0.065}
{"conformer": "4", "shape": "O1-C2-N3-C4 0°; C2-N3-C4-C5 -63°; O1-C2-C10-N11 0°; N3 on C4 equatorial", "relative_energy_ev": 0.124}
{"conformer": "5", "shape": "O1-C2-N3-C4 -1°; C2-N3-C4-C5 158°; O1-C2-C10-N11 179°", "relative_energy_ev": 0.264}

### O=C(N[C@H]1CCCC[C@H]1/C=N\O)c1ccnnn1

{"conformer": "1", "shape": "O1-C2-N3-C4 -10°; C2-N3-C4-C5 157°; C8-C9-C10-N11 -143°; C10-N11-O12-H31 177°; O1-C2-C13-C14 -2°; N3 on C4 equatorial; C10 on C9 axial", "relative_energy_ev": 0.000}
{"conformer": "2", "shape": "O1-C2-N3-C4 0°; C2-N3-C4-C5 124°; C8-C9-C10-N11 -158°; C10-N11-O12-H31 -178°; O1-C2-C13-C14 2°; N3 on C4 axial; C10 on C9 equatorial", "relative_energy_ev": 0.018}
{"conformer": "3", "shape": "O1-C2-N3-C4 3°; C2-N3-C4-C5 109°; C8-C9-C10-N11 -121°; C10-N11-O12-H31 -179°; O1-C2-C13-C14 0°; N3 on C4 axial; C10 on C9 equatorial", "relative_energy_ev": 0.043}
{"conformer": "4", "shape": "O1-C2-N3-C4 -5°; C2-N3-C4-C5 74°; C8-C9-C10-N11 46°; C10-N11-O12-H31 173°; O1-C2-C13-C14 -2°; N3 on C4 axial; C10 on C9 equatorial; hydrogen bond N3-H···O12 2.00 Å", "relative_energy_ev": 0.045}
{"conformer": "5", "shape": "O1-C2-N3-C4 -1°; C2-N3-C4-C5 74°; C8-C9-C10-N11 -150°; C10-N11-O12-H31 -178°; O1-C2-C13-C14 -2°; hydrogen bond N3-H···O12 2.00 Å", "relative_energy_ev": 0.210}